**Conformers, computed (isolated molecules, atoms numbered as in the SMILES, hydrogens last, ±0.004 eV)**

CCCC(=O)c1cccc(Cl)c1:

| conformer | shape | ΔE (eV) |
| --- | --- | --- |
| 1 | C1-C2-C3-C4 180°; C2-C3-C4-O5 0°; C3-C4-C6-C7 -180° | 0.000 |
| 2 | C1-C2-C3-C4 -180°; C2-C3-C4-O5 0°; C3-C4-C6-C7 0° | 0.004 |
| 3 | C1-C2-C3-C4 -71°; C2-C3-C4-O5 -9°; C3-C4-C6-C7 -175° | 0.005 |
| 4 | C1-C2-C3-C4 179°; C2-C3-C4-O5 -98°; C3-C4-C6-C7 -178° | 0.030 |
| 5 | C1-C2-C3-C4 -180°; C2-C3-C4-O5 98°; C3-C4-C6-C7 -3° | 0.035 |

CNCCO[C@@H]1CC[C@@](C)(C(F)(F)F)c2cnsc2N1:

| conformer | shape | ΔE (eV) |
| --- | --- | --- |
| 1 | C1-N2-C3-C4 -177°; N2-C3-C4-O5 82°; C3-C4-O5-C6 -90°; C4-O5-C6-C7 -158°; C8-C9-C11-F12 -175°; hydrogen bond N20-H···N2 1.97 Å | 0.000 |
| 2 | C1-N2-C3-C4 79°; N2-C3-C4-O5 83°; C3-C4-O5-C6 -84°; C4-O5-C6-C7 -154°; C8-C9-C11-F12 69°; hydrogen bond N20-H···N2 2.02 Å | 0.012 |
| 3 | C1-N2-C3-C4 -71°; N2-C3-C4-O5 74°; C3-C4-O5-C6 -173°; C4-O5-C6-C7 -168°; C8-C9-C11-F12 69° | 0.137 |
| 4 | C1-N2-C3-C4 92°; N2-C3-C4-O5 -66°; C3-C4-O5-C6 171°; C4-O5-C6-C7 -63°; C8-C9-C11-F12 -171° | 0.178 |
| 5 | C1-N2-C3-C4 -63°; N2-C3-C4-O5 180°; C3-C4-O5-C6 -180°; C4-O5-C6-C7 -172°; C8-C9-C11-F12 69° | 0.196 |